**Tautomeric equilibria, computed (isolated molecules, 298.15 K, machine-learned potential, ±0.5 kcal/mol)**

| tautomer A | tautomer B | ΔH (A to B) (kcal/mol) | ΔG (A to B) (kcal/mol) |
| --- | --- | --- | --- |
| C=Cc1ncc(NC(C)=O)cn1 | C=Cc1ncc(NC(=C)O)cn1 | 23.9 | 24.5 |
| C=Cc1ncc(NC(C)=O)cn1 | C=C(O)N=C1C=NC(=CC)N=C1 | 40.3 | 41.0 |
| C=Cc1ncc(NC(C)=O)cn1 | CC=C1N=CC(=NC(C)=O)C=N1 | 24.3 | 24.2 |
| C=Cc1ncc(O)cn1 | C=CC1=NCC(=O)C=N1 | 19.7 | 19.2 |
| C=Cc1ncc(O)cn1 | CC=C1N=CC(=O)C=N1 | 11.9 | 11.6 |
| C=Cc1ncc(OC(C)=O)cn1 | C=Cc1ncc(OC(=C)O)cn1 | 26.1 | 26.7 |
| C=Cc1ncc(S)cn1 | CC=C1N=CC(=S)C=N1 | 14.2 | 15.0 |
| C=Cc1ncc(S)cn1 | C=CC1=NCC(=S)C=N1 | 25.8 | 26.6 |
| CC(=O)Nc1cnc(Br)nc1 | C=C(O)Nc1cnc(Br)nc1 | 23.9 | 24.6 |
| CC(=O)Nc1cnc(C#N)nc1 | CC(O)=Nc1cnc(C#N)nc1 | 10.8 | 11.2 |
| CC(=O)Nc1cnc(C#N)nc1 | C=C(O)Nc1cnc(C#N)nc1 | 23.6 | 24.2 |